# Computed proton affinities (gas phase, 298.15 K, ±1.9 kJ/mol)

## NCc1nc(N)cs1

| ion formed | atom | proton affinity (kJ/mol) |
| --- | --- | --- |
| NCc1[nH+]c(N)cs1 | N | 953 |
| Nc1csc(C[NH3+])n1 | N | 931 |
| NCc1nc([NH3+])cs1 | N | 890 |

## NCc1nc(S)cs1

| ion formed | atom | proton affinity (kJ/mol) |
| --- | --- | --- |
| NCc1[nH+]c(S)cs1 | N | 939 |
| [NH3+]Cc1nc(S)cs1 | N | 918 |
| NCc1nc([SH2+])cs1 | S | 805 |

## Nc1csc(Br)n1

| ion formed | atom | proton affinity (kJ/mol) |
| --- | --- | --- |
| Nc1csc(Br)[nH+]1 | N | 895 |
| [NH3+]c1csc(Br)n1 | N | 852 |

## Nc1csc(C(F)(F)F)n1

| ion formed | atom | proton affinity (kJ/mol) |
| --- | --- | --- |
| Nc1csc(C(F)(F)F)[nH+]1 | N | 873 |
| [NH3+]c1csc(C(F)(F)F)n1 | N | 834 |